Computed electron affinities of radicals (isolated molecules, 298.15 K, machine-learned potential, ±0.5 kcal/mol)

| radical | anion | electron affinity (kcal/mol) |
| --- | --- | --- |
| [NH]CC1CCSC1 | [NH-]CC1CCSC1 | 23.4 |
| [O]CCCC(Br)CO | [O-]CCCC(Br)CO | 66.2 |
| [O]CC(Br)CCCO | [O-]CC(Br)CCCO | 71.3 |